# Enthalpies of homolysis (calculated, gas phase, 298.15 K, ±0.02 eV)

## C=Cc1cocc1C=O

bond,radicals formed,enthalpy of homolysis (eV)
C-C,[CH]=C (vinyl radical) + O=Cc1[c]coc1,5.371
C-C,C=Cc1[c]coc1 + [CH]=O (formyl radical),4.525
C-H,[CH]=Cc1cocc1C=O + [H] (hydrogen atom),4.815
C-H,C=[C]c1cocc1C=O + [H] (hydrogen atom),4.556
C-H,C=Cc1[c]occ1C=O + [H] (hydrogen atom),5.207
C-H,C=Cc1co[c]c1C=O + [H] (hydrogen atom),5.185
C-H,C=Cc1cocc1[C]=O + [H] (hydrogen atom),3.896

## CN(C)c1nnco1

bond,radicals formed,enthalpy of homolysis (eV)
C-N,[CH3] (methyl radical) + C[N]c1nnco1,3.194
C-N,C[N]C + [c]1nnco1,4.776
C-H,[CH2]N(C)c1nnco1 + [H] (hydrogen atom),4.030
C-H,CN(C)c1nn[c]o1 + [H] (hydrogen atom),5.217

## C=CC1COC(OC)C1

bond,radicals formed,enthalpy of homolysis (eV)
C-C,[CH]=C (vinyl radical) + COC1C[CH]CO1,4.295
C-O,C=CC1C[CH]OC1 + C[O] (methoxy radical),3.899
C-O,C=CC1COC([O])C1 + [CH3] (methyl radical),3.656
C-H,[CH]=CC1COC(OC)C1 + [H] (hydrogen atom),4.841
C-H,C=[C]C1COC(OC)C1 + [H] (hydrogen atom),4.701
C-H,C=C[C]1COC(OC)C1 + [H] (hydrogen atom),3.615
C-H,C=CC1[CH]OC(OC)C1 + [H] (hydrogen atom),4.130
C-H,C=CC1CO[C](OC)C1 + [H] (hydrogen atom),4.193
C-H,[CH2]OC1CC(C=C)CO1 + [H] (hydrogen atom),4.204
C-H,C=CC1[CH]C(OC)OC1 + [H] (hydrogen atom),4.342

## CSC1CCC(C#N)O1

bond,radicals formed,enthalpy of homolysis (eV)
C-S,[CH3] (methyl radical) + N#CC1CCC([S])O1,3.290
C-S,C[S] + N#CC1CC[CH]O1,3.076
C-C,CSC1CC[CH]O1 + [C]#N,4.896
C-H,[CH2]SC1CCC(C#N)O1 + [H] (hydrogen atom),4.123
C-H,CS[C]1CCC(C#N)O1 + [H] (hydrogen atom),4.007
C-H,CSC1[CH]CC(C#N)O1 + [H] (hydrogen atom),4.256
C-H,CSC1C[CH]C(C#N)O1 + [H] (hydrogen atom),4.315
C-H,CSC1CC[C](C#N)O1 + [H] (hydrogen atom),3.696

## O=C1C=CCC(Br)C1

bond,radicals formed,enthalpy of homolysis (eV)
C-Br,O=C1C=CC[CH]C1 + [Br] (bromine atom),3.031
C-H,O=C1[C]=CCC(Br)C1 + [H] (hydrogen atom),4.921
C-H,O=C1C=[C]CC(Br)C1 + [H] (hydrogen atom),4.717
C-H,O=C1C=C[CH]C(Br)C1 + [H] (hydrogen atom),3.590
C-H,O=C1C=CC[C](Br)C1 + [H] (hydrogen atom),4.207
C-H,O=C1[CH]C(Br)CC=C1 + [H] (hydrogen atom),3.996